**Isomers (computed, isolated molecules, 298.15 K)**

C7H12O3 (±0.8 kJ/mol)

{"isomer": "C=CO[C@H](O)/C=C/COC", "relative_enthalpy_kj_per_mol": 0}
{"isomer": "C=CO[C@H](O)/C=C\\COC", "relative_enthalpy_kj_per_mol": 3}

C3H8BNO3S (±1.7 kJ/mol)

{"isomer": "OB(O)N1CCS[C@H]1O", "relative_enthalpy_kj_per_mol": 0}
{"isomer": "NC(=O)CSCB(O)O", "relative_enthalpy_kj_per_mol": 15}
{"isomer": "NCSC(=O)CB(O)O", "relative_enthalpy_kj_per_mol": 40}
{"isomer": "NCC(=O)SCB(O)O", "relative_enthalpy_kj_per_mol": 61}
{"isomer": "O=CN(CS)CB(O)O", "relative_enthalpy_kj_per_mol": 67}
{"isomer": "N=C(CS)OCB(O)O", "relative_enthalpy_kj_per_mol": 109}
{"isomer": "CSC[C@H](N=O)B(O)O", "relative_enthalpy_kj_per_mol": 303}

C18H31NO2 (±1.3 kJ/mol)

{"isomer": "CC(C)[C@H]1CCC[C@H]2C[C@@H](OC(=O)C3CC3)CCC[C@H]2N1", "relative_enthalpy_kj_per_mol": 0}
{"isomer": "CC(C)[C@H]1CCC[C@@H]2C[C@H](OC(=O)C3CC3)CCC[C@H]2N1", "relative_enthalpy_kj_per_mol": 7}
{"isomer": "CC(C)[C@H]1CCC[C@H]2C[C@@H](OC(=O)C3CC3)CCC[C@@H]2N1", "relative_enthalpy_kj_per_mol": 9}
{"isomer": "CC(C)[C@H]1CCC[C@H]2C[C@H](OC(=O)C3CC3)CCC[C@@H]2N1", "relative_enthalpy_kj_per_mol": 21}

C14H27N5O2 (±1.3 kJ/mol)

{"isomer": "CN(C)/C(=N/O)[C@]1(C)C[C@@H]1NC(=O)N[C@@H]1CCCC[C@H]1N", "relative_enthalpy_kj_per_mol": 0}
{"isomer": "CN(C)/C(=N/O)[C@]1(C)C[C@H]1NC(=O)N[C@@H]1CCCC[C@H]1N", "relative_enthalpy_kj_per_mol": 4}
{"isomer": "CN(C)/C(=N/O)[C@]1(C)C[C@@H]1NC(=O)N[C@H]1CCCC[C@@H]1N", "relative_enthalpy_kj_per_mol": 11}
{"isomer": "CN(C)/C(=N\\O)[C@]1(C)C[C@H]1NC(=O)N[C@H]1CCCC[C@H]1N", "relative_enthalpy_kj_per_mol": 30}

C7H15NO3S (±0.9 kJ/mol)

{"isomer": "CO[C@H]1[C@H](S(C)(=O)=O)CCN1C", "relative_enthalpy_kj_per_mol": 0}
{"isomer": "CO[C@H]1[C@@H](S(C)(=O)=O)CCN1C", "relative_enthalpy_kj_per_mol": 8}

C10H17NO3 (±1 kJ/mol)

{"isomer": "O=C(O[C@H]1CCCO1)[C@@H]1CCCNC1", "relative_enthalpy_kj_per_mol": 0}
{"isomer": "O=C(O[C@H]1CCCO1)[C@H]1CCCNC1", "relative_enthalpy_kj_per_mol": 4}

C13H15F3 (±3 kJ/mol)

{"isomer": "C=C(C)CCCc1ccc(C(F)(F)F)cc1", "relative_enthalpy_kj_per_mol": 0}
{"isomer": "FC(F)(F)c1ccc(CCC2CCC2)cc1", "relative_enthalpy_kj_per_mol": 31}

C10H15P (±0.9 kJ/mol)

{"isomer": "CC#C[C@H]1C[C@@H]1/C=C/P(C)C", "relative_enthalpy_kj_per_mol": 0}
{"isomer": "CC#C[C@H]1C[C@H]1/C=C/P(C)C", "relative_enthalpy_kj_per_mol": 1}
{"isomer": "CC#C[C@H]1C[C@@H]1/C=C\\P(C)C", "relative_enthalpy_kj_per_mol": 4}
{"isomer": "CC#C[C@H]1C[C@H]1/C=C\\P(C)C", "relative_enthalpy_kj_per_mol": 4}